## Calculated geometry and vibrations (isolated molecules, Å, at the energy minimum)

### NCC(=O)/N=C\CC(=O)O, C5H8N2O3

Harmonic vibrations (cm^-1): 62, 69, 106, 140, 156, 185, 265, 338, 391, 427, 483, 487, 599, 649, 680, 742, 775, 873, 896, 930, 984, 993, 1047, 1070, 1078, 1157, 1196, 1249, 1290, 1312, 1318, 1409, 1424, 1438, 1477, 1491, 1652, 1724, 1775, 1831, 3033, 3071, 3120, 3128, 3139, 3281, 3497, 3579
Zero-point energy: 371 kJ/mol
Entropy at 298.15 K (vibrations below 60 cm^-1 counted as 60): 414.4 J/(mol K)
Rotational constants (GHz): 2.275, 0.895, 0.733

18
C5H8N2O3
N 0.9665 0.4159 -1.4915
H 2.8966 0.6395 -0.5704
O -1.8049 0.1432 -1.2997
H -0.6758 -2.3355 0.7619
O -3.5114 -0.5151 -0.0502
C 1.8372 0.8438 -0.3941
N 0.9150 -1.1025 0.7799
O 1.7289 0.6712 1.9847
C -2.3495 -0.2291 -0.1399
H -2.0014 -0.5212 1.9260
H -0.8313 0.2993 -1.2411
H 1.1931 -0.5344 -1.7601
C -0.3353 -1.3073 0.8606
H -0.9538 0.7143 1.2073
H 1.1345 0.9941 -2.3046
H 1.7281 1.9146 -0.2407
C 1.4643 0.1773 0.9165
C -1.4007 -0.2682 1.0553

### OCC[C@]1(O)C[C@H]2NC[C@H](Cl)[C@H]21, C8H14ClNO2

Harmonic vibrations (cm^-1): 60, 64, 121, 144, 193, 222, 241, 263, 278, 354, 363, 428, 434, 480, 539, 582, 599, 679, 724, 778, 802, 843, 850, 873, 908, 920, 936, 954, 986, 998, 1033, 1069, 1070, 1102, 1104, 1129, 1155, 1178, 1204, 1218, 1232, 1242, 1248, 1264, 1284, 1293, 1323, 1341, 1375, 1383, 1390, 1400, 1453, 1467, 1471, 1476, 1501, 1518, 3002, 3020, 3062, 3066, 3069, 3101, 3119, 3125, 3134, 3144, 3152, 3516, 3796, 3808
Zero-point energy: 584 kJ/mol
Entropy at 298.15 K (vibrations below 60 cm^-1 counted as 60): 443.5 J/(mol K)
Rotational constants (GHz): 1.254, 0.580, 0.478

26
C8H14ClNO2
N 0.6884 2.4467 -1.0096
C -1.4034 -1.4826 -0.0568
H -2.2656 0.9119 -0.8211
O -0.5736 -2.9261 1.7420
C -1.3033 1.0744 -0.3386
H -1.1844 -3.6186 -0.0448
H -0.1841 -2.1205 2.0945
H 2.0579 0.1719 1.0353
H 2.3182 2.7619 0.3027
C -0.6587 -0.1964 0.2622
C -0.6578 -2.7475 0.3400
H -1.1746 -0.0134 2.1326
H 0.8788 -0.8239 -1.2322
H -1.3886 1.8946 0.3728
Cl 3.2439 0.4536 -0.9797
H -1.5975 -1.5046 -1.1328
H -2.3762 -1.4662 0.4445
H 1.3458 2.5840 -1.7681
O -0.3462 -0.1095 1.6541
H -0.3280 1.1766 -2.3482
H 0.8106 2.2458 1.0744
C 1.4482 2.1205 0.1980
C 1.8047 0.6359 0.0887
C 0.6032 0.0236 -0.6116
C -0.0995 1.2528 -1.2896
H 0.3419 -2.7450 -0.1087

### OCC[C@]1(O)C[C@H]2NC[C@@H](Cl)[C@@H]21, C8H14ClNO2

Harmonic vibrations (cm^-1): 60, 85, 113, 131, 145, 183, 247, 294, 311, 339, 358, 378, 386, 429, 484, 492, 555, 566, 641, 737, 791, 830, 860, 897, 920, 945, 957, 989, 997, 1023, 1044, 1080, 1094, 1108, 1123, 1131, 1162, 1182, 1194, 1219, 1222, 1256, 1267, 1288, 1304, 1306, 1348, 1354, 1395, 1412, 1416, 1417, 1442, 1460, 1474, 1490, 1513, 1517, 2985, 2999, 3041, 3057, 3059, 3064, 3094, 3104, 3111, 3136, 3137, 3540, 3825, 3832
Zero-point energy: 582 kJ/mol
Entropy at 298.15 K (vibrations below 60 cm^-1 counted as 60): 449.3 J/(mol K)
Rotational constants (GHz): 0.962, 0.758, 0.521

26
C8H14ClNO2
H 0.1830 2.6681 -0.3608
H -3.1862 -1.5896 0.9204
C 0.5879 0.6847 -1.2236
C -0.3633 1.8102 -0.7527
Cl 2.1264 -1.7247 1.5471
H -2.8312 0.6334 0.0281
H -1.1545 2.1340 -1.4249
C 2.5155 -0.5680 -0.9439
H -0.5566 -1.7648 1.8375
O -1.0012 1.4194 1.6836
H -0.2584 1.9858 1.9040
C 0.6542 0.2243 0.2050
H 0.7966 -1.8582 -0.3636
H -2.4105 -0.5894 2.1481
N 1.9835 0.6607 -1.6317
H 2.0872 0.5638 -2.6321
C -0.7604 0.8384 0.4239
H 1.3346 0.9265 0.7039
H -1.8325 -0.5276 -0.8426
C -1.9659 -0.0282 0.1177
H -0.0161 -0.0220 -1.8050
O -1.2607 -2.0745 1.2631
H 3.4097 -0.3120 -0.3784
C 1.4110 -1.0641 0.0486
C -2.2645 -1.0722 1.1821
H 2.7724 -1.3540 -1.6539

### CC[C@](C)([C@H](Nc1nnns1)OC)[N+](=O)[O-], C7H13N5O3S

Harmonic vibrations (cm^-1): 31, 44, 59, 61, 97, 104, 126, 176, 183, 196, 218, 239, 253, 269, 296, 325, 332, 359, 378, 435, 482, 501, 520, 564, 601, 612, 656, 664, 693, 730, 795, 810, 879, 909, 940, 961, 1004, 1021, 1047, 1086, 1102, 1114, 1143, 1172, 1185, 1212, 1239, 1244, 1260, 1325, 1334, 1368, 1379, 1397, 1407, 1425, 1431, 1481, 1488, 1495, 1498, 1501, 1510, 1517, 1519, 1519, 1558, 1614, 3024, 3048, 3053, 3066, 3072, 3093, 3106, 3127, 3132, 3147, 3159, 3169, 3615
Zero-point energy: 592 kJ/mol
Entropy at 298.15 K (vibrations below 60 cm^-1 counted as 60): 545.5 J/(mol K)
Rotational constants (GHz): 0.846, 0.304, 0.292

29
C7H13N5O3S
C -1.3611 -0.0556 0.0435
N 4.4450 0.3572 1.3092
H -2.3210 -0.8167 1.7838
C -0.4757 -1.9088 1.5675
H 1.4094 0.1937 -2.7351
S 3.2396 1.5252 1.6257
C 0.0256 0.2827 -0.5252
N 3.9951 -0.5473 0.5423
H 1.7243 1.7644 -1.9649
O -3.2620 1.3131 -0.2800
C -1.2950 -0.6281 1.4619
N 2.7121 -0.4364 0.1356
H -3.0705 -1.2415 -0.5171
H -0.4763 -2.2541 2.5995
N -2.1361 1.2557 0.1685
H 0.5366 -0.6579 -0.7412
C -2.0998 -0.9652 -0.9195
H 0.4791 1.8296 0.8124
H -0.8910 -2.7066 0.9545
N 0.8681 0.9947 0.4064
C 0.9770 1.1652 -2.4870
O -1.5795 2.1744 0.7637
H 0.5618 -1.7556 1.2722
H -0.8822 0.1306 2.1246
C 2.1483 0.6469 0.6399
O -0.1949 1.0080 -1.7009
H -2.2398 -0.4777 -1.8788
H 0.6736 1.6784 -3.3932
H -1.5106 -1.8682 -1.0683

### CC[C@](C)([C@@H](Nc1nnns1)OC)[N+](=O)[O-], C7H13N5O3S

Harmonic vibrations (cm^-1): 5, 43, 47, 69, 95, 116, 144, 157, 183, 194, 204, 219, 254, 261, 296, 332, 357, 358, 372, 445, 470, 500, 541, 557, 588, 602, 639, 660, 692, 751, 788, 815, 871, 913, 942, 961, 997, 1030, 1047, 1067, 1108, 1115, 1150, 1186, 1188, 1214, 1229, 1246, 1260, 1325, 1334, 1363, 1386, 1394, 1399, 1423, 1427, 1480, 1483, 1493, 1498, 1506, 1508, 1517, 1519, 1523, 1557, 1611, 3024, 3045, 3053, 3060, 3065, 3095, 3120, 3134, 3141, 3143, 3162, 3164, 3588
Zero-point energy: 591 kJ/mol
Entropy at 298.15 K (vibrations below 60 cm^-1 counted as 60): 545.0 J/(mol K)
Rotational constants (GHz): 0.868, 0.283, 0.279

29
C7H13N5O3S
C 1.3168 1.8753 1.3370
N 1.5089 1.1203 2.4023
C -0.4147 -2.9378 -1.6285
H 1.6724 -1.2795 -1.8463
O -1.7576 0.6460 0.3427
H -3.3247 1.3505 1.3993
C -0.0569 -0.5175 -0.8058
H -0.1093 -0.1427 1.3005
N 3.0792 2.6722 2.7721
O -0.0355 1.2769 -2.3232
S 2.3971 3.2036 1.3009
N 2.5034 1.6146 3.1718
N 0.3664 1.6327 0.4083
H 1.9420 0.2769 -1.0623
H -1.7952 2.1960 1.7255
O -1.4848 -0.2820 -2.6860
H -1.0472 -3.8083 -1.4659
H -0.5611 -2.6103 -2.6554
C -2.2564 1.2258 1.5387
C 1.4452 -0.6832 -0.9664
H 1.8362 -1.1972 -0.0887
C -0.7910 -1.8454 -0.6360
H -2.0680 0.5685 2.3904
N -0.5789 0.2087 -2.0468
H 0.6187 -3.2578 -1.5084
C -0.3866 0.3972 0.3918
H 0.4030 2.1329 -0.4664
H -1.8593 -1.6511 -0.6720
H -0.5623 -2.1856 0.3769

### NCc1cccc2c1N(CO)CS2, C9H12N2OS

Harmonic vibrations (cm^-1): 50, 73, 106, 155, 187, 233, 240, 277, 330, 368, 394, 412, 414, 483, 526, 568, 576, 611, 665, 719, 768, 782, 795, 815, 884, 901, 911, 921, 980, 994, 1014, 1044, 1058, 1094, 1121, 1147, 1172, 1177, 1207, 1211, 1270, 1293, 1298, 1310, 1330, 1349, 1428, 1430, 1468, 1491, 1504, 1511, 1519, 1531, 1622, 1632, 1650, 3003, 3023, 3068, 3092, 3104, 3153, 3171, 3192, 3207, 3487, 3501, 3576
Zero-point energy: 542 kJ/mol
Entropy at 298.15 K (vibrations below 60 cm^-1 counted as 60): 443.5 J/(mol K)
Rotational constants (GHz): 0.926, 0.744, 0.447

25
C9H12N2OS
C -0.7558 2.1059 -1.5328
C 1.9480 1.6709 1.1828
C -1.1072 -1.3883 1.0067
C 0.8893 -0.3047 2.0807
C -0.0374 -0.3344 1.0327
S 0.9266 2.7943 -1.1899
O -1.2902 -1.3178 -2.2408
H -1.3410 -1.6674 2.0371
H 0.6174 -0.6087 -1.9853
H -1.0705 -1.9154 -1.5013
H 2.6983 2.4459 1.2450
H -1.3200 -3.3249 0.3536
C -0.4026 -0.2514 -2.1612
C 1.0318 1.6555 0.1422
C 1.8732 0.6730 2.1521
H -1.4610 2.6834 -0.9381
N -0.6863 -2.5497 0.2006
H -0.9905 2.2018 -2.5881
N -0.7573 0.7259 -1.1120
H -0.4363 0.2680 -3.1167
H 2.5710 0.6758 2.9772
H -2.0059 -0.9773 0.5470
H 0.2315 -2.8578 0.4961
C 0.0584 0.6468 0.0494
H 0.8163 -1.0496 2.8630